Computed reaction enthalpies from bond strengths (gas phase, 298.15 K, bond dissociation enthalpies in kcal/mol, ±0.5 kcal/mol):

CC(CF)N[N+](=O)[O-] + chloromethane (CCl) -> CN[N+](=O)[O-] + CC(Cl)CF; broken N-C in CC(CF)N[N+](=O)[O-] 91.2, C-Cl in chloromethane (CCl) 83.6; formed N-C in CN[N+](=O)[O-] 90.0, C-Cl in CC(Cl)CF 84.9; ΔH 174.8 - 174.9 = -0.1 kcal/mol

CC(CF)S(C)(=O)=O + chloromethane (CCl) -> methane (C) + CC(CF)S(=O)(=O)CCl; broken H-C in CC(CF)S(C)(=O)=O 104.5, C-Cl in chloromethane (CCl) 83.6; formed H-C in methane (C) 104.7, C-Cl in CC(CF)S(=O)(=O)CCl 82.3; ΔH 188.1 - 187.0 = 1.1 kcal/mol

CC(CF)[N+](=O)[O-] + water (O) -> CC(O)[N+](=O)[O-] + fluoromethane (CF); broken C-C in CC(CF)[N+](=O)[O-] 86.8, O-H in water (O) 118.6; formed C-O in CC(O)[N+](=O)[O-] 94.9, C-H in fluoromethane (CF) 101.0; ΔH 205.4 - 195.9 = 9.5 kcal/mol

CC(CN(C)C)[N+](=O)[O-] + methane (C) -> CCN(C)C + CC[N+](=O)[O-]; broken C-C in CC(CN(C)C)[N+](=O)[O-] 78.5, C-H in methane (C) 104.7; formed C-C in CCN(C)C 81.2, C-H in CC[N+](=O)[O-] 95.7; ΔH 183.2 - 176.9 = 6.3 kcal/mol

CC(CN)CC(C)(C)C + bromine (BrBr) -> CC(CN)CBr + CC(C)(C)Br; broken C-C in CC(CN)CC(C)(C)C 83.9, Br-Br in bromine (BrBr) 46.0; formed C-Br in CC(CN)CBr 72.4, C-Br in CC(C)(C)Br 71.1; ΔH 129.9 - 143.5 = -13.6 kcal/mol

CC(CN)CCc1ccccc1 + hydrogen bromide (Br) -> NBr + CC(C)CCc1ccccc1; broken N-C in CC(CN)CCc1ccccc1 85.4, Br-H in hydrogen bromide (Br) 87.2; formed N-Br in NBr 52.1, C-H in CC(C)CCc1ccccc1 101.5; ΔH 172.6 - 153.6 = 19.0 kcal/mol